Calculated conformers (isolated molecules, atoms numbered as in the SMILES, hydrogens last, from a machine-learned potential, ±0.1 kcal/mol)

**C=CCCC(=C=O)C(=O)OC**

{"conformer": "1", "shape": "C1-C2-C3-C4 113°; C2-C3-C4-C5 -66°; C3-C4-C5-C6 99°; C4-C5-C8-O9 -2°; C5-C8-O10-C11 -179°", "energy_above_the_lowest_kcal_per_mol": 0.00}
{"conformer": "2", "shape": "C1-C2-C3-C4 -116°; C2-C3-C4-C5 -174°; C3-C4-C5-C6 -105°; C4-C5-C8-O9 2°; C5-C8-O10-C11 -179°", "energy_above_the_lowest_kcal_per_mol": 0.45}
{"conformer": "3", "shape": "C1-C2-C3-C4 117°; C2-C3-C4-C5 -179°; C3-C4-C5-C6 -106°; C4-C5-C8-O9 2°; C5-C8-O10-C11 -179°", "energy_above_the_lowest_kcal_per_mol": 0.63}
{"conformer": "4", "shape": "C1-C2-C3-C4 118°; C2-C3-C4-C5 -57°; C3-C4-C5-C6 -85°; C4-C5-C8-O9 5°; C5-C8-O10-C11 -180°", "energy_above_the_lowest_kcal_per_mol": 0.66}
{"conformer": "5", "shape": "C1-C2-C3-C4 -13°; C2-C3-C4-C5 -71°; C3-C4-C5-C6 105°; C4-C5-C8-O9 -1°; C5-C8-O10-C11 -180°", "energy_above_the_lowest_kcal_per_mol": 1.03}

**O=C[C@@H](CC(F)(F)F)c1ccco1**

{"conformer": "1", "shape": "O1-C2-C3-C4 4°; C2-C3-C4-C5 -167°; C3-C4-C5-F6 175°; C2-C3-C9-C10 110°", "energy_above_the_lowest_kcal_per_mol": 0.00}
{"conformer": "2", "shape": "O1-C2-C3-C4 -3°; C2-C3-C4-C5 -167°; C3-C4-C5-F6 178°; C2-C3-C9-C10 -53°", "energy_above_the_lowest_kcal_per_mol": 0.81}
{"conformer": "3", "shape": "O1-C2-C3-C4 -19°; C2-C3-C4-C5 -85°; C3-C4-C5-F6 -65°; C2-C3-C9-C10 -31°", "energy_above_the_lowest_kcal_per_mol": 1.10}
{"conformer": "4", "shape": "O1-C2-C3-C4 95°; C2-C3-C4-C5 -172°; C3-C4-C5-F6 -66°; C2-C3-C9-C10 106°", "energy_above_the_lowest_kcal_per_mol": 1.90}
{"conformer": "5", "shape": "O1-C2-C3-C4 143°; C2-C3-C4-C5 -71°; C3-C4-C5-F6 179°; C2-C3-C9-C10 22°", "energy_above_the_lowest_kcal_per_mol": 2.19}